## Calculated effects of one substituent (gas phase, 298.15 K, machine-learned potential, ±2 kJ/mol)

### Bond dissociation enthalpy

substituent: molecule; product; bond dissociation enthalpy (kJ/mol)
- acetamido: CC(=O)NCC(O)CN(C)C; CC(=O)NCC([O])CN(C)C + [H]; 453.1
- mercapto: CN(C)CC(O)CS; CN(C)CC([O])CS + [H]; 442.2
- methylthio: CSCC(O)CN(C)C; CSCC([O])CN(C)C + [H]; 437.6
- isopropyl: CC(C)CC(O)CN(C)C; CC(C)CC([O])CN(C)C + [H]; 448.0
- acetoxy: CC(=O)OCC(O)CN(C)C; CC(=O)OCC([O])CN(C)C + [H]; 442.1

- cyano: N#CC(N)COC(F)(F)F; N#C[C](N)COC(F)(F)F + [H]; 346.1
- dimethylphosphino: CP(C)C(N)COC(F)(F)F; CP(C)[C](N)COC(F)(F)F + [H]; 364.2
- propynyl: CC#CC(N)COC(F)(F)F; CC#C[C](N)COC(F)(F)F + [H]; 338.7
- cyclopropyl: NC(COC(F)(F)F)C1CC1; N[C](COC(F)(F)F)C1CC1 + [H]; 378.8
- H: NCCOC(F)(F)F; N[CH]COC(F)(F)F + [H]; 383.8

### Proton affinity

substituent: molecule; product; proton affinity (kJ/mol)
- cyanomethyl: N#CCNCC(=O)O; N#CCNCC(=O)[OH2+]; 734.4
- fluoro: O=C(O)CNF; O=C([OH2+])CNF; 713.3
- trifluoromethyl: O=C(O)CNC(F)(F)F; O=C([OH2+])CNC(F)(F)F; 708.4
- hydroxy: O=C(O)CNO; O=C([OH2+])CNO; 747.1
- difluoromethyl: O=C(O)CNC(F)F; O=C([OH2+])CNC(F)F; 728.3